**Acidities, computed (gas phase, 298.15 K, ±1.9 kJ/mol)**

CS(=O)(=O)COCN:

| ion formed | atom | deprotonation enthalpy (kJ/mol) |
| --- | --- | --- |
| CS(=O)(=O)[CH-]OCN | C | 1521 |
| [CH2-]S(=O)(=O)COCN | C | 1523 |

O=S(=O)(CS)NCCl:

| ion formed | atom | deprotonation enthalpy (kJ/mol) |
| --- | --- | --- |
| O=S(=O)(C[S-])NCCl | S | 1382 |
| O=S(=O)([CH-]S)NCCl | C | 1474 |

O=C1OC(F)CC1Cl:

| ion formed | atom | deprotonation enthalpy (kJ/mol) |
| --- | --- | --- |
| O=C1OC(F)C[C-]1Cl | C | 1471 |

CC(=NO)C(F)(F)F:

| ion formed | atom | deprotonation enthalpy (kJ/mol) |
| --- | --- | --- |
| CC(=N[O-])C(F)(F)F | O | 1455 |